**Reaction enthalpies from bond strengths, calculated (isolated molecules, 298.15 K, bond dissociation enthalpies in kJ/mol, ±2 kJ/mol)**

COC(=O)C=CC=CCC#N + O -> COC(=O)C=CC=C(O)CC#N + [H][H]: ΔH 67.3 kJ/mol
  broken: C-H in COC(=O)C=CC=CCC#N 465.8, O-H in O 496.4
  formed: C-O in COC(=O)C=CC=C(O)CC#N 459.5, H-H in [H][H] 435.4